Bond dissociation enthalpy by substituent (computed, gas phase, 298.15 K, ±1.8 kJ/mol)

substituent: molecule, product, bond dissociation enthalpy (kJ/mol)
- 4-fluorophenyl: Fc1ccc(C2=CCCC2Br)cc1, Fc1ccc(C2=C[CH]CC2Br)cc1 + [H], 334
- acetyl: CC(=O)C1=CCCC1Br, CC(=O)C1=C[CH]CC1Br + [H], 343
- phenoxy: BrC1CCC=C1Oc1ccccc1, BrC1C[CH]C=C1Oc1ccccc1 + [H], 353
- methylsulfonyl: CS(=O)(=O)C1=CCCC1Br, CS(=O)(=O)C1=C[CH]CC1Br + [H], 353
- H: BrC1C=CCC1, BrC1C=C[CH]C1 + [H], 354
- methoxy: COC1=CCCC1Br, COC1=C[CH]CC1Br + [H], 356